# Conformers of C=C/C=C(/B(O)O)C(=O)c1ccc(OC)cc1 (computed, gas phase, atoms numbered as in the SMILES, hydrogens last, machine-learned potential, ±0.4 kJ/mol)

conformer: shape | ΔE (kJ/mol)
- 1: C1-C2-C3-C4 -179°; C3-C4-B5-O6 25°; C4-B5-O6-H22 -177°; C4-B5-O7-H23 4°; C3-C4-C8-O9 132°; hydrogen bond O7-H···O9 1.93 Å | 0.00
- 2: C1-C2-C3-C4 -180°; C3-C4-B5-O6 26°; C4-B5-O6-H22 -177°; C4-B5-O7-H23 3°; C3-C4-C8-O9 132°; hydrogen bond O7-H···O9 1.93 Å | 0.36
- 3: C1-C2-C3-C4 179°; C3-C4-B5-O6 -23°; C4-B5-O6-H22 -7°; C4-B5-O7-H23 179°; C3-C4-C8-O9 96° | 24.99
- 4: C1-C2-C3-C4 178°; C3-C4-B5-O6 -7°; C4-B5-O6-H22 -3°; C4-B5-O7-H23 179°; C3-C4-C8-O9 76° | 25.58